Electron affinities of radicals, computed (isolated molecules, 298.15 K, machine-learned potential, ±0.5 kcal/mol)

radical: anion, electron affinity (kcal/mol)
CC(C)(C)CC=CC(=O)[CH]Cl: CC(C)(C)CC=CC(=O)[CH-]Cl, 48.7
[CH2]C(=O)NC#[N+][O-]: [CH2-]C(=O)NC#[N+][O-], 58.3
[CH2]C(=O)C=CN(C)Cc1ccccc1: [CH2-]C(=O)C=CN(C)Cc1ccccc1, 40.6
CC(C[O])c1c[nH]cn1: CC(C[O-])c1c[nH]cn1, 45.8
CC(CO)C1=C[N]C=N1: CC(CO)c1c[n-]cn1, 66.9
Fc1cccc2c1[N]C(C(F)(F)F)=C2: Fc1cccc2cc(C(F)(F)F)[n-]c12, 74.3
O=C1[CH]CCCC1CO: O=C1[CH-]CCCC1CO, 48.6
O=C1CCCC[C]1CO: O=C1CCCC[C-]1CO, 46.0
[O]CC1CCCCC1=O: O=C1CCCCC1C[O-], 53.7
O=C[C](O)C(O)[N+](=O)[O-]: O=C[C-](O)C(O)[N+](=O)[O-], 59.9
[O]C(C(O)C=O)[N+](=O)[O-]: O=CC(O)C([O-])[N+](=O)[O-], 94.4
CO[CH]C(=O)C=CCBr: CO[CH-]C(=O)C=CCBr, 45.3
[CH2]C(=O)N=Cc1ccc(F)cc1: [CH2-]C(=O)N=Cc1ccc(F)cc1, 52.5